**Isomers of C12H14N4O, computed (isolated molecules, 298.15 K, ±3 kJ/mol)**

| isomer | ΔH relative to the lowest isomer listed (kJ/mol) |
| --- | --- |
| Oc1cnc(CCc2[nH]cc3c2CCC3)nn1 | 0 |
| CC(C)(C)c1cccc(/N=C/c2nnno2)c1 | 120 |